**Electron affinities of radicals, calculated (gas phase, 298.15 K, ±0.5 kcal/mol)**

{"radical": "[C]#Cc1ncnc(S)n1", "anion": "[C-]#Cc1ncnc(S)n1", "electron_affinity_kcal_per_mol": 91.6}
{"radical": "C#Cc1ncnc([S])n1", "anion": "C#Cc1ncnc([S-])n1", "electron_affinity_kcal_per_mol": 76.6}
{"radical": "C#Cc1ncncc1[S]", "anion": "C#Cc1ncncc1[S-]", "electron_affinity_kcal_per_mol": 69.5}
{"radical": "[C]#Cc1ncno1", "anion": "[C-]#Cc1ncno1", "electron_affinity_kcal_per_mol": 94.6}
{"radical": "[C]#Cc1ncns1", "anion": "[C-]#Cc1ncns1", "electron_affinity_kcal_per_mol": 92.5}